**Reaction enthalpies from bond strengths (computed, isolated molecules, 298.15 K, bond dissociation enthalpies in kJ/mol, from a machine-learned potential, ±2 kJ/mol)**

CCc1cccc(OCC=O)c1 + hydrogen ([H][H]) -> O=CCO + ethylbenzene (CCc1ccccc1)
Broken: O-C in CCc1cccc(OCC=O)c1 425, H-H in hydrogen ([H][H]) 435
Formed: O-H in O=CCO 454, C-H in ethylbenzene (CCc1ccccc1) 470
ΔH = 860 - 924 = -64 kJ/mol